**Tautomeric equilibria (computed, gas phase, 298.15 K, from a machine-learned potential, ±0.4 kcal/mol)**

tautomer A	tautomer B	ΔH (A to B) (kcal/mol)	ΔG (A to B) (kcal/mol)
C=C(O)CC1CN1C#N	CC(=O)CC1CN1C#N	-10.8	-11.7
CC(O)=CC1CN1C#N	CC(=O)CC1CN1C#N	-9.4	-9.4
COCN=C(S)NS	COCNC(=S)NS	-13.9	-13.7
COCNC(S)=NS	COCNC(=S)NS	-11.3	-10.7
C=C(O)Nc1ccc(CC)cc1	CCc1ccc(NC(C)=O)cc1	-24.1	-24.8
CCc1ccc(N=C(C)O)cc1	CCc1ccc(NC(C)=O)cc1	-9.9	-10.3